**Electron affinities of radicals (computed, gas phase, 298.15 K, machine-learned potential, ±2 kJ/mol)**

{"radical": "[C]#CC12CCCC1(C(=O)O)c1ocnc1C2", "anion": "[C-]#CC12CCCC1(C(=O)O)c1ocnc1C2", "electron_affinity_kj_per_mol": 376}
{"radical": "C#CC12CCCC1(C([O])=O)c1ocnc1C2", "anion": "C#CC12CCCC1(C(=O)[O-])c1ocnc1C2", "electron_affinity_kj_per_mol": 362}
{"radical": "[CH2]S(=O)(=O)c1nc(SC)cc(C(F)(F)F)n1", "anion": "[CH2-]S(=O)(=O)c1nc(SC)cc(C(F)(F)F)n1", "electron_affinity_kj_per_mol": 264}
{"radical": "[NH]c1[nH]ncc1NO", "anion": "[NH-]c1[nH]ncc1NO", "electron_affinity_kj_per_mol": 170}
{"radical": "NC1=C(NO)C=N[N]1", "anion": "Nc1[n-]ncc1NO", "electron_affinity_kj_per_mol": 234}
{"radical": "Nc1[nH]ncc1[N]O", "anion": "Nc1[nH]ncc1[N-]O", "electron_affinity_kj_per_mol": 70}
{"radical": "Nc1[nH]ncc1N[O]", "anion": "Nc1[nH]ncc1N[O-]", "electron_affinity_kj_per_mol": 88}
{"radical": "CC(Cc1ccco1)OC(=O)[CH]C1CC1", "anion": "CC(Cc1ccco1)OC(=O)[CH-]C1CC1", "electron_affinity_kj_per_mol": 157}